## Enthalpies of homolysis, calculated (isolated molecules, 298.15 K, ±0.5 kcal/mol)

### C#CCSSCCC(=O)O

bond: radicals formed | enthalpy of homolysis (kcal/mol)
C-H: [C]#CCSSCCC(=O)O + hydrogen atom ([H]) | 133.2
C-C: [C]#C + [CH2]SSCCC(=O)O | 118.2
O-H: C#CCSSCCC([O])=O + hydrogen atom ([H]) | 110.0
C-O: C#CCSSCC[C]=O + hydroxyl radical ([OH]) | 109.2
C-H: C#CCSS[CH]CC(=O)O + hydrogen atom ([H]) | 94.9
C-H: C#CCSSC[CH]C(=O)O + hydrogen atom ([H]) | 93.2
C-C: C#CCSSC[CH2] + O=[C]O | 92.1
C-H: C#C[CH]SSCCC(=O)O + hydrogen atom ([H]) | 85.4
C-C: C#CCSS[CH2] + [CH2]C(=O)O | 81.5
S-S: C#CC[S] + O=C(O)CC[S] | 67.5
C-S: C#CCS[S] + [CH2]CC(=O)O | 60.1
C-S: C#C[CH2] + O=C(O)CCS[S] | 46.6

### CN(C)c1cccc(N(C)C)n1

C-H: CN(C)c1[c]ccc(N(C)C)n1 + hydrogen atom ([H]) | 112.7
C-H: CN(C)c1c[c]cc(N(C)C)n1 + hydrogen atom ([H]) | 111.5
C-N: C[N]C + CN(C)c1ccc[c]n1 | 95.3
C-H: [CH2]N(C)c1cccc(N(C)C)n1 + hydrogen atom ([H]) | 90.4
C-N: methyl radical ([CH3]) + C[N]c1cccc(N(C)C)n1 | 72.4

### CS(=O)(=O)c1cc(N)on1

C-H: CS(=O)(=O)c1[c]c(N)on1 + hydrogen atom ([H]) | 123.8
C-N: CS(=O)(=O)c1c[c]on1 + amino radical ([NH2]) | 114.5
C-H: [CH2]S(=O)(=O)c1cc(N)on1 + hydrogen atom ([H]) | 105.1
N-H: CS(=O)(=O)c1cc([NH])on1 + hydrogen atom ([H]) | 89.7
C-S: C[S](=O)=O + Nc1c[c]no1 | 81.6
C-S: methyl radical ([CH3]) + Nc1cc([S](=O)=O)no1 | 75.7

### NC=C[N+](=O)[O-]

C-H: NC=[C][N+](=O)[O-] + hydrogen atom ([H]) | 119.5
C-N: amino radical ([NH2]) + [CH]=C[N+](=O)[O-] | 112.9
C-H: N[C]=C[N+](=O)[O-] + hydrogen atom ([H]) | 110.7
N-H: [NH]C=C[N+](=O)[O-] + hydrogen atom ([H]) | 97.5
C-N: [CH]=CN + O=[N+][O-] | 80.5

### CCC(O)=CC(F)(F)F

C-F: CCC(O)=C[C](F)F + fluorine atom ([F]) | 118.7
C-H: CCC(O)=[C]C(F)(F)F + hydrogen atom ([H]) | 116.1
C-C: [CH]=C(O)CC + F[C](F)F | 112.7
C-O: CC[C]=CC(F)(F)F + hydroxyl radical ([OH]) | 111.2
C-C: ethyl radical ([CH2]C) + O[C]=CC(F)(F)F | 103.8
C-H: [CH2]CC(O)=CC(F)(F)F + hydrogen atom ([H]) | 102.1
O-H: CCC([O])=CC(F)(F)F + hydrogen atom ([H]) | 90.3
C-H: C[CH]C(O)=CC(F)(F)F + hydrogen atom ([H]) | 89.6
C-C: methyl radical ([CH3]) + [CH2]C(O)=CC(F)(F)F | 79.8

### Cc1ccc(C(O)C(=O)CO)cc1

C-H: Cc1[c]cc(C(O)C(=O)CO)cc1 + hydrogen atom ([H]) | 112.8
C-H: Cc1c[c]c(C(O)C(=O)CO)cc1 + hydrogen atom ([H]) | 112.6
O-H: Cc1ccc(C(O)C(=O)C[O])cc1 + hydrogen atom ([H]) | 107.7
O-H: Cc1ccc(C([O])C(=O)CO)cc1 + hydrogen atom ([H]) | 107.3
C-C: methyl radical ([CH3]) + O=C(CO)C(O)c1cc[c]cc1 | 103.7
C-H: [CH2]c1ccc(C(O)C(=O)CO)cc1 + hydrogen atom ([H]) | 89.6
C-O: [CH2]C(=O)C(O)c1ccc(C)cc1 + hydroxyl radical ([OH]) | 88.8
C-C: Cc1ccc(C(O)[C]=O)cc1 + [CH2]O | 85.1
C-C: Cc1cc[c]cc1 + O=C([CH]O)CO | 85.1
C-H: Cc1ccc(C(O)C(=O)[CH]O)cc1 + hydrogen atom ([H]) | 80.6
C-O: Cc1ccc([CH]C(=O)CO)cc1 + hydroxyl radical ([OH]) | 78.2
C-H: Cc1ccc([C](O)C(=O)CO)cc1 + hydrogen atom ([H]) | 74.1
C-C: Cc1ccc([CH]O)cc1 + O=[C]CO | 72.2